# Calculated bond strengths (gas phase, 298.15 K, machine-learned potential, ±2 kJ/mol)

## CC(C)(C)CCCCC=O

bond: radicals formed; bond dissociation enthalpy (kJ/mol)
- C-C: [CH2]CCC(C)(C)C + [CH2]C=O; 346.5
- C-C: [CH2]CCCC(C)(C)C + [CH]=O; 350.7
- C-C: C[C](C)C + [CH2]CCCC=O; 359.7
- C-C: [CH3] + C[C](C)CCCCC=O; 365.8
- C-C: [CH2]CC(C)(C)C + [CH2]CC=O; 369.5
- C-C: [CH2]C(C)(C)C + [CH2]CCC=O; 371.6
- C-H: CC(C)(C)CCCC[C]=O + [H]; 373.0
- C-H: CC(C)(C)CCC[CH]C=O + [H]; 378.6
- C-H: CC(C)(C)C[CH]CCC=O + [H]; 409.5
- C-H: CC(C)(C)[CH]CCCC=O + [H]; 414.5
- C-H: CC(C)(C)CC[CH]CC=O + [H]; 416.5
- C-H: [CH2]C(C)(C)CCCCC=O + [H]; 429.2

## O=C1CC(C(F)F)C(=O)N1

- C-C: O=C1[CH]CC(=O)N1 + F[CH]F; 369.8
- C-H: O=C1C[C](C(F)F)C(=O)N1 + [H]; 399.1
- C-H: O=C1[CH]C(C(F)F)C(=O)N1 + [H]; 404.6
- C-H: O=C1CC([C](F)F)C(=O)N1 + [H]; 433.3
- C-F: O=C1CC([CH]F)C(=O)N1 + [F]; 506.7
- N-H: O=C1CC(C(F)F)C(=O)[N]1 + [H]; 516.6